Conformers of N#C[C@@](N)(CB(O)O)CC(=O)O (computed, isolated molecules, atoms numbered as in the SMILES, hydrogens last, from a machine-learned potential, ±0.1 kcal/mol):

conformer: shape, relative energy (kcal/mol)
- 1: C2-C3-N4-H13 -170°; C2-C3-C5-B6 -61°; C3-C5-B6-O7 153°; C5-B6-O7-H17 178°; C5-B6-O8-H18 1°; hydrogen bond O8-H···N4 1.96 Å, 0.00
- 2: C2-C3-N4-H13 60°; C2-C3-C5-B6 -63°; C3-C5-B6-O7 38°; C5-B6-O7-H17 6°; C5-B6-O8-H18 -177°, 2.16
- 3: C2-C3-N4-H13 62°; C2-C3-C5-B6 -62°; C3-C5-B6-O7 46°; C5-B6-O7-H17 3°; C5-B6-O8-H18 -177°; hydrogen bond O7-H···N1 2.26 Å, 3.43
- 4: C2-C3-N4-H13 -51°; C2-C3-C5-B6 -70°; C3-C5-B6-O7 71°; C5-B6-O7-H17 -177°; C5-B6-O8-H18 5°; hydrogen bond N4-H···O11 2.21 Å, 4.03
- 5: C2-C3-N4-H13 172°; C2-C3-C5-B6 -73°; C3-C5-B6-O7 -108°; C5-B6-O7-H17 179°; C5-B6-O8-H18 -175°; hydrogen bond N4-H···O11 2.20 Å, 5.82